## Effects of one substituent, computed (gas phase, 298.15 K, machine-learned potential, ±2 kJ/mol)

### Bond dissociation enthalpy

substituent	molecule	product	bond dissociation enthalpy (kJ/mol)
oxiranyl	CN(Cc1ccco1)C(=O)CC1CO1	C[N]C(=O)CC1CO1 + [CH2]c1ccco1	313
mercapto	CN(Cc1ccco1)C(=O)CS	C[N]C(=O)CS + [CH2]c1ccco1	310
4-chlorophenyl	CN(Cc1ccco1)C(=O)Cc1ccc(Cl)cc1	C[N]C(=O)Cc1ccc(Cl)cc1 + [CH2]c1ccco1	316
H	CC(=O)N(C)Cc1ccco1	C[N]C(C)=O + [CH2]c1ccco1	309
ethyl	CCCC(=O)N(C)Cc1ccco1	CCCC(=O)[N]C + [CH2]c1ccco1	309
difluoromethyl	CN(Cc1ccco1)C(=O)CC(F)F	C[N]C(=O)CC(F)F + [CH2]c1ccco1	312

### Deprotonation enthalpy

substituent	molecule	product	deprotonation enthalpy (kJ/mol)
methylsulfonyl	COC(=O)COCS(C)(=O)=O	COC(=O)[CH-]OCS(C)(=O)=O	1494
hydroxymethyl	COC(=O)COCCO	COC(=O)[CH-]OCCO	1509
hydroxy	COC(=O)COCO	COC(=O)[CH-]OCO	1509
chloro	COC(=O)COCCl	COC(=O)[CH-]OCCl	1519
carboxy	COC(=O)COCC(=O)O	COC(=O)[CH-]OCC(=O)O	1456
ethyl	CCCOCC(=O)OC	CCCO[CH-]C(=O)OC	1550
phenyl	COC(=O)COCc1ccccc1	COC(=O)[CH-]OCc1ccccc1	1538
aminomethyl	COC(=O)COCCN	COC(=O)[CH-]OCCN	1534

### Esterification with methanol with CO

substituent	molecule	product	reaction enthalpy (kJ/mol)
phenoxy	O=C(O)C(COc1ccccc1)C(F)F	COC(=O)C(COc1ccccc1)C(F)F + O	-21
acetamido	CC(=O)NCC(C(=O)O)C(F)F	COC(=O)C(CNC(C)=O)C(F)F + O	-15
trimethylsilyl	C[Si](C)(C)CC(C(=O)O)C(F)F	COC(=O)C(C[Si](C)(C)C)C(F)F + O	-25
methoxycarbonyl	COC(=O)CC(C(=O)O)C(F)F	COC(=O)CC(C(=O)OC)C(F)F + O	-20
acetyl	CC(=O)CC(C(=O)O)C(F)F	COC(=O)C(CC(C)=O)C(F)F + O	-19
4-cyanophenyl	N#Cc1ccc(CC(C(=O)O)C(F)F)cc1	COC(=O)C(Cc1ccc(C#N)cc1)C(F)F + O	-23
4-nitrophenyl	O=C(O)C(Cc1ccc([N+](=O)[O-])cc1)C(F)F	COC(=O)C(Cc1ccc([N+](=O)[O-])cc1)C(F)F + O	-25
4-chlorophenyl	O=C(O)C(Cc1ccc(Cl)cc1)C(F)F	COC(=O)C(Cc1ccc(Cl)cc1)C(F)F + O	-25